**Enthalpies of isomers of C16H24N4O (calculated, isolated molecules, 298.15 K, ±1.3 kJ/mol)**

isomer                                           relative enthalpy (kJ/mol)
COc1cncc(/N=C/[C@@H]2CC[C@@H]3CCCCNC[C@H]32)n1   0
COc1cncc(/N=C/[C@@H]2CC[C@H]3CCCCNC[C@@H]32)n1   3
COc1cncc(/N=C/[C@@H]2CC[C@H]3CCCCNC[C@H]32)n1    11
COc1cncc(/N=C\[C@@H]2CC[C@@H]3CCCCNC[C@@H]32)n1  30